**Tautomeric equilibria, calculated (isolated molecules, 298.15 K, machine-learned potential, ±1.9 kJ/mol)**

| tautomer A | tautomer B | ΔH (A to B) (kJ/mol) | ΔG (A to B) (kJ/mol) |
| --- | --- | --- | --- |
| CC(C)CN(C)C(=O)CS | CC(C)CN(C)C(O)=CS | 72 | 74 |
| CC(C)CN(C)C(=O)CS | CC(C)CN(C)C(O)C=S | 112 | 115 |